## Tautomers (calculated, gas phase, 298.15 K, from a machine-learned potential, ±1.9 kJ/mol)

| tautomer A | tautomer B | ΔH (A to B) (kJ/mol) | ΔG (A to B) (kJ/mol) |
| --- | --- | --- | --- |
| CN(C)c1ccc(=O)[nH]c1 | CN(C)c1ccc(O)nc1 | -4 | -5 |